Conformers (computed, gas phase, atoms numbered as in the SMILES, hydrogens last, from a machine-learned potential, ±0.004 eV)

**N#C[C@H]1C[C@@H](N)C(=O)O1**

| conformer | shape | ΔE (eV) |
| --- | --- | --- |
| 1 | C4-C5-N6-H14 178° | 0.000 |
| 2 | C4-C5-N6-H14 151° | 0.011 |
| 3 | C4-C5-N6-H14 174° | 0.019 |
| 4 | C4-C5-N6-H14 -71° | 0.057 |
| 5 | C4-C5-N6-H14 -57° | 0.119 |

**N#C[C@H]1C[C@H](N)OC1=O**

| conformer | shape | ΔE (eV) |
| --- | --- | --- |
| 1 | C4-C5-N6-H14 -59° | 0.000 |
| 2 | C4-C5-N6-H14 -54° | 0.049 |
| 3 | C4-C5-N6-H14 68° | 0.090 |
| 4 | C4-C5-N6-H14 132° | 0.169 |

**N#C[C@H]1C[C@@H](N)OC1=O**

| conformer | shape | ΔE (eV) |
| --- | --- | --- |
| 1 | C4-C5-N6-H14 -179° | 0.000 |
| 2 | C4-C5-N6-H14 176° | 0.011 |
| 3 | C4-C5-N6-H14 -62° | 0.155 |
| 4 | C4-C5-N6-H14 5° | 0.176 |
| 5 | C4-C5-N6-H14 25° | 0.192 |

**N#C[C@H]1C[C@H](O)C(=O)O1**

| conformer | shape | ΔE (eV) |
| --- | --- | --- |
| 1 | C4-C5-O6-H14 -151° | 0.000 |
| 2 | C4-C5-O6-H14 -170° | 0.049 |

**N#C[C@H]1C[C@H](S)OC1=O**

| conformer | shape | ΔE (eV) |
| --- | --- | --- |
| 1 | C4-C5-S6-H14 -173° | 0.000 |
| 2 | C4-C5-S6-H14 169° | 0.036 |
| 3 | C4-C5-S6-H14 -49° | 0.056 |
| 4 | C4-C5-S6-H14 62° | 0.081 |

**N#C[C@H]1C[C@H]([N+](=O)[O-])C(=O)O1**

| conformer | shape | ΔE (eV) |
| --- | --- | --- |
| 1 | C4-C5-N6-O7 130° | 0.000 |
| 2 | C4-C5-N6-O7 136° | 0.017 |